Reaction enthalpies from bond strengths (calculated, isolated molecules, 298.15 K, bond dissociation enthalpies in kJ/mol, machine-learned potential, ±2 kJ/mol):

COC(C)(O)c1ccco1 + Cl → CC(O)(OCCl)c1ccco1 + [H][H]: ΔH 54 kJ/mol
  broken: C-H in COC(C)(O)c1ccco1 409, Cl-H in Cl 431
  formed: C-Cl in CC(O)(OCCl)c1ccco1 351, H-H in [H][H] 435